**Computed bond dissociation enthalpies (isolated molecules, 298.15 K, ±0.5 kcal/mol)**

C=CCNC=COc1ccccc1

bond: radicals formed, bond dissociation enthalpy (kcal/mol)
- C-C: vinyl radical ([CH]=C) + [CH2]NC=COc1ccccc1, 91.9
- C-N: allyl radical ([CH2]C=C) + [NH]C=COc1ccccc1, 53.6
- C-N: C=CC[NH] + [CH]=COc1ccccc1, 102.0
- C-O: [CH]=CNCC=C + phenoxy radical ([O]c1ccccc1), 79.7
- C-O: C=CCNC=C[O] + phenyl radical ([c]1ccccc1), 63.9
- C-H: [CH]=CCNC=COc1ccccc1 + hydrogen atom ([H]), 111.3
- C-H: C=[C]CNC=COc1ccccc1 + hydrogen atom ([H]), 107.7
- C-H: C=C[CH]NC=COc1ccccc1 + hydrogen atom ([H]), 76.8
- N-H: C=CC[N]C=COc1ccccc1 + hydrogen atom ([H]), 83.1
- C-H: C=CCN[C]=COc1ccccc1 + hydrogen atom ([H]), 107.7
- C-H: C=CCNC=[C]Oc1ccccc1 + hydrogen atom ([H]), 111.3
- C-H: C=CCNC=COc1[c]cccc1 + hydrogen atom ([H]), 113.3
- C-H: C=CCNC=COc1c[c]ccc1 + hydrogen atom ([H]), 112.4
- C-H: C=CCNC=COc1cc[c]cc1 + hydrogen atom ([H]), 113.6

C=CCNC=CP(C)C

- C-C: vinyl radical ([CH]=C) + [CH2]NC=CP(C)C, 91.6
- C-N: allyl radical ([CH2]C=C) + CP(C)C=C[NH], 56.2
- C-N: C=CC[NH] + [CH]=CP(C)C, 101.2
- C-P: [CH]=CNCC=C + C[P]C, 88.0
- C-P: C=CCNC=C[P]C + methyl radical ([CH3]), 68.2
- C-H: [CH]=CCNC=CP(C)C + hydrogen atom ([H]), 111.4
- C-H: C=[C]CNC=CP(C)C + hydrogen atom ([H]), 108.1
- C-H: C=C[CH]NC=CP(C)C + hydrogen atom ([H]), 77.5
- N-H: C=CC[N]C=CP(C)C + hydrogen atom ([H]), 86.1
- C-H: C=CCN[C]=CP(C)C + hydrogen atom ([H]), 106.3
- C-H: C=CCNC=[C]P(C)C + hydrogen atom ([H]), 102.8
- C-H: [CH2]P(C)C=CNCC=C + hydrogen atom ([H]), 97.7

C=CCNC=CS(C)=O

- C-C: vinyl radical ([CH]=C) + [CH2]NC=CS(C)=O, 90.9
- C-N: allyl radical ([CH2]C=C) + CS(=O)C=C[NH], 60.9
- C-N: C=CC[NH] + [CH]=CS(C)=O, 103.4
- C-S: [CH]=CNCC=C + C[S]=O, 69.4
- C-S: C=CCNC=C[S]=O + methyl radical ([CH3]), 48.0
- C-H: [CH]=CCNC=CS(C)=O + hydrogen atom ([H]), 111.4
- C-H: C=[C]CNC=CS(C)=O + hydrogen atom ([H]), 108.9
- C-H: C=C[CH]NC=CS(C)=O + hydrogen atom ([H]), 79.9
- N-H: C=CC[N]C=CS(C)=O + hydrogen atom ([H]), 89.7
- C-H: C=CCN[C]=CS(C)=O + hydrogen atom ([H]), 104.1
- C-H: C=CCNC=[C]S(C)=O + hydrogen atom ([H]), 113.0
- C-H: [CH2]S(=O)C=CNCC=C + hydrogen atom ([H]), 102.1

C=CCNC=C[SiH3]

- C-C: vinyl radical ([CH]=C) + [CH2]NC=C[SiH3], 91.6
- C-N: allyl radical ([CH2]C=C) + [NH]C=C[SiH3], 58.7
- C-N: C=CC[NH] + [CH]=C[SiH3], 100.5
- C-Si: [CH]=CNCC=C + [SiH3], 101.4
- C-H: [CH]=CCNC=C[SiH3] + hydrogen atom ([H]), 111.9
- C-H: C=[C]CNC=C[SiH3] + hydrogen atom ([H]), 108.6
- C-H: C=C[CH]NC=C[SiH3] + hydrogen atom ([H]), 77.6
- N-H: C=CC[N]C=C[SiH3] + hydrogen atom ([H]), 87.3
- C-H: C=CCN[C]=C[SiH3] + hydrogen atom ([H]), 106.7
- C-H: C=CCNC=[C][SiH3] + hydrogen atom ([H]), 105.6
- Si-H: C=CCNC=C[SiH2] + hydrogen atom ([H]), 89.9

C=CCNC=C[Si](C)(C)C

- C-C: vinyl radical ([CH]=C) + [CH2]NC=C[Si](C)(C)C, 91.4
- C-N: allyl radical ([CH2]C=C) + C[Si](C)(C)C=C[NH], 58.8
- C-N: C=CC[NH] + [CH]=C[Si](C)(C)C, 99.2
- C-Si: [CH]=CNCC=C + C[Si](C)C, 105.5
- C-Si: C=CCNC=C[Si](C)C + methyl radical ([CH3]), 90.9
- C-H: [CH]=CCNC=C[Si](C)(C)C + hydrogen atom ([H]), 111.4
- C-H: C=[C]CNC=C[Si](C)(C)C + hydrogen atom ([H]), 108.4
- C-H: C=C[CH]NC=C[Si](C)(C)C + hydrogen atom ([H]), 77.1
- N-H: C=CC[N]C=C[Si](C)(C)C + hydrogen atom ([H]), 86.2
- C-H: C=CCN[C]=C[Si](C)(C)C + hydrogen atom ([H]), 106.1
- C-H: C=CCNC=[C][Si](C)(C)C + hydrogen atom ([H]), 104.5
- C-H: [CH2][Si](C)(C)C=CNCC=C + hydrogen atom ([H]), 101.2

C=CCNC=Cc1ccc(C(F)(F)F)cc1

- C-C: vinyl radical ([CH]=C) + [CH2]NC=Cc1ccc(C(F)(F)F)cc1, 91.3
- C-N: allyl radical ([CH2]C=C) + [NH]C=Cc1ccc(C(F)(F)F)cc1, 52.8
- C-N: C=CC[NH] + [CH]=Cc1ccc(C(F)(F)F)cc1, 101.3
- C-C: [CH]=CNCC=C + FC(F)(F)c1cc[c]cc1, 119.1
- C-C: C=CCNC=Cc1cc[c]cc1 + F[C](F)F, 111.9
- C-F: C=CCNC=Cc1ccc([C](F)F)cc1 + fluorine atom ([F]), 118.5
- C-H: [CH]=CCNC=Cc1ccc(C(F)(F)F)cc1 + hydrogen atom ([H]), 111.5
- C-H: C=[C]CNC=Cc1ccc(C(F)(F)F)cc1 + hydrogen atom ([H]), 108.5
- C-H: C=C[CH]NC=Cc1ccc(C(F)(F)F)cc1 + hydrogen atom ([H]), 77.5
- N-H: C=CC[N]C=Cc1ccc(C(F)(F)F)cc1 + hydrogen atom ([H]), 81.8
- C-H: C=CCN[C]=Cc1ccc(C(F)(F)F)cc1 + hydrogen atom ([H]), 105.7
- C-H: C=CCNC=[C]c1ccc(C(F)(F)F)cc1 + hydrogen atom ([H]), 106.3
- C-H: C=CCNC=Cc1[c]cc(C(F)(F)F)cc1 + hydrogen atom ([H]), 110.3
- C-H: C=CCNC=Cc1c[c]c(C(F)(F)F)cc1 + hydrogen atom ([H]), 113.8

C=CCNC=Cc1ccc(C)cc1

- C-C: vinyl radical ([CH]=C) + [CH2]NC=Cc1ccc(C)cc1, 91.1
- C-N: allyl radical ([CH2]C=C) + Cc1ccc(C=C[NH])cc1, 50.8
- C-N: C=CC[NH] + [CH]=Cc1ccc(C)cc1, 100.0
- C-C: [CH]=CNCC=C + Cc1cc[c]cc1, 117.7
- C-C: C=CCNC=Cc1cc[c]cc1 + methyl radical ([CH3]), 103.3
- C-H: [CH]=CCNC=Cc1ccc(C)cc1 + hydrogen atom ([H]), 111.5
- C-H: C=[C]CNC=Cc1ccc(C)cc1 + hydrogen atom ([H]), 107.9
- C-H: C=C[CH]NC=Cc1ccc(C)cc1 + hydrogen atom ([H]), 76.8
- N-H: C=CC[N]C=Cc1ccc(C)cc1 + hydrogen atom ([H]), 80.0
- C-H: C=CCN[C]=Cc1ccc(C)cc1 + hydrogen atom ([H]), 105.6
- C-H: C=CCNC=[C]c1ccc(C)cc1 + hydrogen atom ([H]), 105.3
- C-H: C=CCNC=Cc1[c]cc(C)cc1 + hydrogen atom ([H]), 112.5
- C-H: C=CCNC=Cc1c[c]c(C)cc1 + hydrogen atom ([H]), 112.2
- C-H: [CH2]c1ccc(C=CNCC=C)cc1 + hydrogen atom ([H]), 89.0

C=CCNC=Cc1ccccc1

- C-C: vinyl radical ([CH]=C) + [CH2]NC=Cc1ccccc1, 91.2
- C-N: allyl radical ([CH2]C=C) + [NH]C=Cc1ccccc1, 52.0
- C-N: C=CC[NH] + [CH]=Cc1ccccc1, 100.3
- C-C: [CH]=CNCC=C + phenyl radical ([c]1ccccc1), 117.6
- C-H: [CH]=CCNC=Cc1ccccc1 + hydrogen atom ([H]), 111.7
- C-H: C=[C]CNC=Cc1ccccc1 + hydrogen atom ([H]), 108.1
- C-H: C=C[CH]NC=Cc1ccccc1 + hydrogen atom ([H]), 77.0
- N-H: C=CC[N]C=Cc1ccccc1 + hydrogen atom ([H]), 80.5
- C-H: C=CCN[C]=Cc1ccccc1 + hydrogen atom ([H]), 105.7
- C-H: C=CCNC=[C]c1ccccc1 + hydrogen atom ([H]), 105.6
- C-H: C=CCNC=Cc1[c]cccc1 + hydrogen atom ([H]), 110.3
- C-H: C=CCNC=Cc1c[c]ccc1 + hydrogen atom ([H]), 112.2
- C-H: C=CCNC=Cc1cc[c]cc1 + hydrogen atom ([H]), 113.0